Bonds broken and formed, calculated (isolated molecules, 298.15 K, bond dissociation enthalpies in kJ/mol, machine-learned potential, ±2 kJ/mol):

CN=C(COC(C)=O)OC + F (hydrogen fluoride) -> CC(=O)F + CN=C(CO)OC: ΔH 33 kJ/mol
  broken: C-O in CN=C(COC(C)=O)OC 417, F-H in F (hydrogen fluoride) 570
  formed: C-F in CC(=O)F 509, O-H in CN=C(CO)OC 445